Conformers (calculated, gas phase, atoms numbered as in the SMILES, hydrogens last, ±0.4 kJ/mol)

C#CC/C(CBr)=N/O:

| conformer | shape | ΔE (kJ/mol) |
| --- | --- | --- |
| 1 | C2-C3-C4-C5 58°; C3-C4-C5-Br6 77°; C4-N7-O8-H14 -180° | 0.00 |
| 2 | C2-C3-C4-C5 -51°; C3-C4-C5-Br6 102°; C4-N7-O8-H14 179° | 7.36 |

C#CC/C(CC(C)=O)=N/O:

| conformer | shape | ΔE (kJ/mol) |
| --- | --- | --- |
| 1 | C2-C3-C4-C5 -57°; C3-C4-C5-C6 -81°; C4-C5-C6-C7 -168°; C4-N9-O10-H19 179° | 0.00 |
| 2 | C2-C3-C4-C5 58°; C3-C4-C5-C6 88°; C4-C5-C6-C7 161°; C4-N9-O10-H19 -180° | 0.01 |
| 3 | C2-C3-C4-C5 65°; C3-C4-C5-C6 82°; C4-C5-C6-C7 97°; C4-N9-O10-H19 -176° | 1.05 |
| 4 | C2-C3-C4-C5 55°; C3-C4-C5-C6 -121°; C4-C5-C6-C7 30°; C4-N9-O10-H19 180° | 2.44 |

C#CC/C(CCC(=O)O)=N/O:

| conformer | shape | ΔE (kJ/mol) |
| --- | --- | --- |
| 1 | C2-C3-C4-C5 59°; C3-C4-C5-C6 112°; C4-C5-C6-C7 -67°; C5-C6-C7-O8 -2°; C6-C7-O9-H19 179° | 0.00 |
| 2 | C2-C3-C4-C5 -55°; C3-C4-C5-C6 104°; C4-C5-C6-C7 -180°; C5-C6-C7-O8 -2°; C6-C7-O9-H19 180° | 2.34 |
| 3 | C2-C3-C4-C5 60°; C3-C4-C5-C6 101°; C4-C5-C6-C7 -178°; C5-C6-C7-O8 1°; C6-C7-O9-H19 -180° | 5.55 |
| 4 | C2-C3-C4-C5 53°; C3-C4-C5-C6 -105°; C4-C5-C6-C7 177°; C5-C6-C7-O8 -144°; C6-C7-O9-H19 178° | 8.06 |

C#CC/C(CCC(=O)O)=N\O:

| conformer | shape | ΔE (kJ/mol) |
| --- | --- | --- |
| 1 | C2-C3-C4-C5 -7°; C3-C4-C5-C6 -177°; C4-C5-C6-C7 69°; C5-C6-C7-O8 23°; C6-C7-O9-H19 -178° | 0.00 |
| 2 | C2-C3-C4-C5 73°; C3-C4-C5-C6 -174°; C4-C5-C6-C7 -178°; C5-C6-C7-O8 4°; C6-C7-O9-H19 -179° | 4.79 |